Molecules in contact (calculated, gas phase, best geometry found, against the relaxed molecules far apart, from a machine-learned potential, ±0.1 kcal/mol)

pair: interaction energy (kcal/mol)
C=C/C=C/P with C: -1.2
COC[S@@](C)=O with CN(C)C: -6.2
O/N=C/CS with CN: -10.2
C[N+](=O)[O-] with c1ccncc1: -5.6
C=C[C@@H](C)F with C: -1.3
O=COCC[SiH3] with NC=O: -8.7